Isomers of C7H8BNO2 (computed, isolated molecules, 298.15 K, machine-learned potential, ±0.9 kJ/mol)

isomer	ΔH relative to the lowest isomer listed (kJ/mol)
N#C/C=C/C=C/C=C\B(O)O	5
N#C/C=C/C=C\C=C\B(O)O	7
N#C/C=C/C=C/C=C/B(O)O	0
N#C/C=C/C=C\C=C/B(O)O	14